Enthalpies of isomers (computed, gas phase, 298.15 K):

**C9H9FOS (±0.2 kcal/mol)**

{"isomer": "O[C@@H](/C=C/S)c1ccc(F)cc1", "enthalpy_above_the_lowest_of_these_kcal_per_mol": 0.0}
{"isomer": "O[C@@H](/C=C\\S)c1ccc(F)cc1", "enthalpy_above_the_lowest_of_these_kcal_per_mol": 0.1}

**C12H23N3O3S2 (±0.9 kcal/mol)**

{"isomer": "CC(C)[C@@](C(N)=O)(N(C)[C@@]12CC[C@@H]1CSC2)S(N)(=O)=O", "enthalpy_above_the_lowest_of_these_kcal_per_mol": 0.0}
{"isomer": "CS[C@@]1(NC(N)=O)C[C@@H](NO)CCC[C@@H]2CSCO[C@@H]21", "enthalpy_above_the_lowest_of_these_kcal_per_mol": 10.7}

**C12H13FO2 (±0.7 kcal/mol)**

{"isomer": "CC[C@@H]1COC(=O)[C@H]1c1ccc(F)cc1", "enthalpy_above_the_lowest_of_these_kcal_per_mol": 0.0}
{"isomer": "Cc1ccc([C@@H]2C(=O)OC[C@H]2CF)cc1", "enthalpy_above_the_lowest_of_these_kcal_per_mol": 0.4}
{"isomer": "CC(=O)O[C@@H]1CC[C@H]1c1ccc(F)cc1", "enthalpy_above_the_lowest_of_these_kcal_per_mol": 15.1}
{"isomer": "C=C[C@@H](CF)OC(=O)Cc1ccccc1", "enthalpy_above_the_lowest_of_these_kcal_per_mol": 17.7}

**C9H13N (±0.2 kcal/mol)**

{"isomer": "CC#C/C=C\\[C@@H]1C[C@H]1CN", "enthalpy_above_the_lowest_of_these_kcal_per_mol": 0.0}
{"isomer": "CC#C/C=C\\[C@@H]1C[C@@H]1CN", "enthalpy_above_the_lowest_of_these_kcal_per_mol": 0.9}
{"isomer": "CC#C/C=C/[C@@H]1C[C@@H]1CN", "enthalpy_above_the_lowest_of_these_kcal_per_mol": 1.2}
{"isomer": "CC#C/C=C/[C@@H]1C[C@H]1CN", "enthalpy_above_the_lowest_of_these_kcal_per_mol": 2.2}

**C14H23N3O3S (±0.3 kcal/mol)**

{"isomer": "CC(C)[C@@]1(NC(=O)c2c[nH]cc2S(N)(=O)=O)CCC[C@@H]1C", "enthalpy_above_the_lowest_of_these_kcal_per_mol": 0.0}
{"isomer": "CC(C)[C@@]1(NC(=O)c2c[nH]cc2S(N)(=O)=O)CCC[C@H]1C", "enthalpy_above_the_lowest_of_these_kcal_per_mol": 0.4}

**C12H18 (±0.2 kcal/mol)**

{"isomer": "C#C[C@H]1CC[C@H]2CCC[C@H]2CC1", "enthalpy_above_the_lowest_of_these_kcal_per_mol": 0.0}
{"isomer": "C#CC1CC[C@@H]2CCC[C@H]2CC1", "enthalpy_above_the_lowest_of_these_kcal_per_mol": 1.3}
{"isomer": "C#C[C@@H]1CC[C@H]2CCC[C@H]2CC1", "enthalpy_above_the_lowest_of_these_kcal_per_mol": 1.8}

**C10H10N2O4 (±0.7 kcal/mol)**

{"isomer": "NC(=O)c1cccc(NC(=O)CC(=O)O)c1", "enthalpy_above_the_lowest_of_these_kcal_per_mol": 0.0}
{"isomer": "NC(=O)COC(=O)c1cccc(C(N)=O)c1", "enthalpy_above_the_lowest_of_these_kcal_per_mol": 6.8}

**C14H26N2O2S (±0.3 kcal/mol)**

{"isomer": "O=S(=O)(NC1CCCCC1)[C@@H]1C[C@@H]2CCCC[C@H]2N1", "enthalpy_above_the_lowest_of_these_kcal_per_mol": 0.0}
{"isomer": "O=S(=O)(NC1CCCCC1)[C@@H]1C[C@H]2CCCC[C@@H]2N1", "enthalpy_above_the_lowest_of_these_kcal_per_mol": 0.4}
{"isomer": "O=S(=O)(NC1CCCCC1)[C@@H]1C[C@@H]2CCCC[C@@H]2N1", "enthalpy_above_the_lowest_of_these_kcal_per_mol": 0.5}
{"isomer": "O=S(=O)(NC1CCCCC1)[C@@H]1C[C@H]2CCCC[C@H]2N1", "enthalpy_above_the_lowest_of_these_kcal_per_mol": 1.0}